Conformers of C=CC(C)(C)CN(C)C (computed, isolated molecules, atoms numbered as in the SMILES, hydrogens last, ±0.1 kcal/mol)

conformer: shape, ΔE (kcal/mol)
- 1: C1-C2-C3-C4 -123°; C2-C3-C6-N7 54°; C3-C6-N7-C8 129°, 0.00
- 2: C1-C2-C3-C4 8°; C2-C3-C6-N7 -76°; C3-C6-N7-C8 -160°, 0.03
- 3: C1-C2-C3-C4 1°; C2-C3-C6-N7 -177°; C3-C6-N7-C8 117°, 0.14
- 4: C1-C2-C3-C4 -119°; C2-C3-C6-N7 179°; C3-C6-N7-C8 125°, 0.84
- 5: C1-C2-C3-C4 156°; C2-C3-C6-N7 83°; C3-C6-N7-C8 167°, 1.91